Enthalpies of homolysis (calculated, isolated molecules, 298.15 K, ±0.5 kcal/mol)

CC(C)(O)C[N+](=O)[O-]:

bond: radicals formed, enthalpy of homolysis (kcal/mol)
C-N: [CH2]C(C)(C)O + O=[N+][O-], 63.7
C-C: [CH3] (methyl radical) + C[C](O)C[N+](=O)[O-], 85.8
C-C: C[C](C)O + [CH2][N+](=O)[O-], 87.9
C-O: C[C](C)C[N+](=O)[O-] + [OH] (hydroxyl radical), 96.0
C-H: CC(C)(O)[CH][N+](=O)[O-] + [H] (hydrogen atom), 99.0
C-H: [CH2]C(C)(O)C[N+](=O)[O-] + [H] (hydrogen atom), 103.3
O-H: CC(C)([O])C[N+](=O)[O-] + [H] (hydrogen atom), 109.3

CC(C)(O)Cc1ccccc1:

C-C: C[C](C)O + [CH2]c1ccccc1 (benzyl radical), 74.9
C-C: [CH3] (methyl radical) + C[C](O)Cc1ccccc1, 86.2
C-H: CC(C)(O)[CH]c1ccccc1 + [H] (hydrogen atom), 91.1
C-O: C[C](C)Cc1ccccc1 + [OH] (hydroxyl radical), 97.0
C-H: [CH2]C(C)(O)Cc1ccccc1 + [H] (hydrogen atom), 102.8
C-C: [CH2]C(C)(C)O + [c]1ccccc1 (phenyl radical), 104.7
O-H: CC(C)([O])Cc1ccccc1 + [H] (hydrogen atom), 107.4
C-H: CC(C)(O)Cc1[c]cccc1 + [H] (hydrogen atom), 112.4
C-H: CC(C)(O)Cc1c[c]ccc1 + [H] (hydrogen atom), 112.5
C-H: CC(C)(O)Cc1cc[c]cc1 + [H] (hydrogen atom), 112.9